# Computed reaction energies (gas phase, 298.15 K, ±0.019 to 0.04 eV)

| reaction | type | reaction enthalpy (eV) |
| --- | --- | --- |
| COCCCc1ccc(C#N)cc1 + ClCl = COCCCc1ccc(C#N)c(Cl)c1 + Cl | chlorination of the aromatic ring | -1.203 |
| COCCCc1ccc(C#N)cc1 + O[N+](=O)[O-] = COCCCc1ccc(C#N)c([N+](=O)[O-])c1 + O | nitration of the aromatic ring with nitric acid | -1.065 |
| COCCCc1ccc(C#N)cc1 + C = CCOC + CCc1ccc(C#N)cc1 | exchange of groups with methane | 0.166 |
| COCCCc1ccc(C#N)cc1 + ClCl = COCCCc1ccc(C#N)cc1Cl + Cl | chlorination of the aromatic ring | -1.256 |
| COCCCc1ccc(C#N)cc1 + ClCl = COC(Cl)CCc1ccc(C#N)cc1 + Cl | chlorination of a saturated carbon | -1.492 |
| COCCCc1ccc(C#N)cc1 + ClCl = N#Cc1ccc(CCCOCCl)cc1 + Cl | chlorination of a saturated carbon | -1.415 |
| COCCCc1ccc(C#N)cc1 + O = COCCCc1ccc(C(N)=O)cc1 | addition of water to the C≡N bond | -0.739 |
| COCCCc1ccc(C#N)cc1 + O[N+](=O)[O-] = COCCCc1ccc(C#N)cc1[N+](=O)[O-] + O | nitration of the aromatic ring with nitric acid | -1.116 |
| COCCOc1ccccc1 + ClCl = ClCOCCOc1ccccc1 + Cl | chlorination of a saturated carbon | -1.408 |
| COCCOc1ccccc1 + C = CCOC + COc1ccccc1 | exchange of groups with methane | 0.174 |
| COCCOc1ccccc1 + O[N+](=O)[O-] = COCCOc1ccc([N+](=O)[O-])cc1 + O | nitration of the aromatic ring with nitric acid | -1.373 |
| COCCOc1ccccc1 + C = CCOc1ccccc1 + COC | exchange of groups with methane | 0.171 |
| COCCOc1ccccc1 + ClCl = COCCOc1cccc(Cl)c1 + Cl | chlorination of the aromatic ring | -1.281 |
| COCCOc1ccccc1 + O[N+](=O)[O-] = COCCOc1ccccc1[N+](=O)[O-] + O | nitration of the aromatic ring with nitric acid | -1.096 |
| COCCOc1ccccc1 + ClCl = COCCOc1ccc(Cl)cc1 + Cl | chlorination of the aromatic ring | -1.260 |
| COCCOc1ccccc1 + ClCl = COCC(Cl)Oc1ccccc1 + Cl | chlorination of a saturated carbon | -1.385 |
| COCCP(C)C + C = CCP(C)C + COC | exchange of groups with methane | 0.261 |
| COCCP(C)C + C = CCOC + CP(C)C | exchange of groups with methane | 0.069 |
| COCCP(C)C + ClCl = COCC(Cl)P(C)C + Cl | chlorination of a saturated carbon | -1.259 |
| COCCP(C)C + ClCl = COCCP(C)CCl + Cl | chlorination of a saturated carbon | -1.158 |
| COCCS(C)(=O)=O + ClCl = COC(Cl)CS(C)(=O)=O + Cl | chlorination of a saturated carbon | -1.427 |
| COCCS(C)(=O)=O + ClCl = COCCS(=O)(=O)CCl + Cl | chlorination of a saturated carbon | -1.013 |
| COCCS(C)(=O)=O + C = CCS(C)(=O)=O + COC | exchange of groups with methane | 0.260 |
| COCCS(C)(=O)=O + C = CCOC + CS(C)(=O)=O | exchange of groups with methane | 0.156 |
| COCC[N+](=O)[O-] + ClCl = COCC(Cl)[N+](=O)[O-] + Cl | chlorination of a saturated carbon | -1.060 |
| COCC[N+](=O)[O-] + ClCl = O=[N+]([O-])CCOCCl + Cl | chlorination of a saturated carbon | -1.385 |
| COCC[N+](=O)[O-] + C = CC[N+](=O)[O-] + COC | exchange of groups with methane | 0.201 |
| COCC[N+](=O)[O-] + 3 [H][H] = COCCN + 2 O | reduction of the nitro group with hydrogen | -4.513 |
| COCC[N+](=O)[O-] + C = CCOC + C[N+](=O)[O-] | exchange of groups with methane | 0.153 |
| COCC[SiH3] + C = CCOC + C[SiH3] | exchange of groups with methane | 0.006 |
| COCC[SiH3] + ClCl = COC(Cl)C[SiH3] + Cl | chlorination of a saturated carbon | -1.520 |
| COCC[SiH3] + ClCl = [SiH3]CCOCCl + Cl | chlorination of a saturated carbon | -1.400 |
| COCC[SiH3] + C = CC[SiH3] + COC | exchange of groups with methane | 0.274 |